# Calculated geometry (isolated molecules, Å, at the energy minimum)

49
C16H27NO5
H -3.3836 0.1834 -0.9351
C -0.6842 0.4161 1.8309
H 1.8657 -3.8978 -0.3889
H 3.7402 0.8755 0.8039
O -1.9278 -1.1438 -1.2972
H 1.9143 0.8907 -0.8309
H 3.3910 1.4085 -1.6237
C -2.3173 3.5740 0.7073
C -3.0005 -0.7365 -0.4918
O -2.6171 -0.5548 0.8367
H 3.7463 -0.8214 -2.5760
C -1.0340 2.8945 0.2442
H -0.5370 -0.6066 2.1695
C 2.8990 0.5522 -1.1595
H -1.9280 3.1249 2.7692
H 0.3925 -0.8163 -0.9015
H -3.1163 3.4234 -0.0253
C 2.1603 -1.8425 -1.5910
H 2.1487 -0.2523 -3.0331
C -0.0840 -2.7326 -1.3594
H -1.4110 1.1033 -0.9372
H -0.2563 3.0725 0.9899
H -3.3164 1.0589 2.8675
C -2.0435 0.7074 1.1923
H -3.7815 -1.4984 -0.4782
C -1.1915 1.3833 0.0906
H -0.3799 1.1323 2.5971
H 3.9667 -2.5178 -0.7085
C 2.9528 -2.2806 -0.3561
O 2.3853 -3.4153 0.2677
H -1.6766 -2.7203 0.0221
C 2.7574 -0.5693 -2.1849
O -0.0112 0.6851 0.5741
H 3.6177 -1.5252 1.5245
H -2.1290 -3.1806 -1.6341
N 0.7426 -1.6774 -1.3000
C -1.5406 -2.4837 -1.0363
C 3.6863 0.0803 0.0596
H -4.0161 1.4451 1.3091
H 4.7149 -0.1467 -0.2378
H -0.6747 3.3168 -0.6942
C -3.1018 1.5245 1.9038
H 2.2125 -2.6451 -2.3277
H -3.6015 3.5384 2.4523
O 0.2784 -3.8765 -1.6247
H -2.1554 4.6492 0.7811
C 3.0480 -1.1647 0.6678
H 2.0399 -0.9328 1.0204
C -2.7436 2.9985 2.0518
SMILES: O=C(COCO[C@]12CCCC[C@H]1OC2)N[C@H]1CCCC[C@H]1O

49
C16H27NO5
H 0.8980 -4.6798 3.3606
O 0.9454 0.5949 -1.6100
C 1.4271 -2.6368 3.8465
C 2.1394 -1.4551 3.2014
C -1.3547 1.3789 1.8935
C 0.0235 0.8092 2.2020
H 2.1243 -0.5764 3.8447
H -2.4528 -0.1763 -0.7461
H -2.4891 1.1564 -4.7942
H -1.1973 2.3685 1.4647
H -0.7304 -0.0233 -0.3149
C -0.9873 0.3759 -3.4343
H 1.9105 -2.8911 4.7901
H -0.5633 -0.3664 -4.1095
H -0.8964 1.8504 -4.9964
C 0.7646 -3.4772 1.5778
C -1.7045 0.4549 -0.2691
O 0.9246 1.5490 2.5713
C -2.0691 2.7645 -3.4244
H -1.4709 4.0724 -1.7902
H -2.3609 3.5508 -4.1215
H -2.9566 2.5032 -2.8501
H 3.1884 -1.7127 3.0275
C -0.5309 2.1221 -1.6598
C 0.0475 1.1091 -2.6378
N 0.1801 -0.5161 2.0067
C -1.0184 3.3211 -2.4364
H 0.6833 1.6522 -3.3468
C 1.4203 -3.8373 2.9067
H 1.0960 -1.2116 -0.6925
H 0.3975 -2.3547 4.0818
C 1.5156 -1.0791 1.8589
H -0.5904 -1.0011 1.5764
O -1.6749 1.7073 -0.9132
H -1.7242 -0.1142 -2.8011
C 0.8021 1.8914 -0.9295
C -1.6255 1.5330 -4.2463
H 0.8058 1.7981 0.1523
H -1.9036 1.4945 2.8262
H 2.4498 -4.1619 2.7274
O -2.1602 0.5759 1.0549
H -0.2894 -3.2339 1.7411
H -0.1839 3.7798 -2.9689
C 1.4499 -2.2894 0.9248
H 2.4864 -2.5669 0.6974
O 0.7405 -2.0048 -0.2684
H 2.1341 -0.3037 1.3967
H 0.7881 -4.3153 0.8816
H 1.5921 2.5716 -1.2516
SMILES: O=C(COCO[C@]12CCCC[C@@H]1OC2)N[C@H]1CCCC[C@H]1O